Bonds broken and formed, calculated (gas phase, 298.15 K, bond dissociation enthalpies in kJ/mol, ±2 kJ/mol)

O=[N+]([O-])c1coc(Br)n1 + ammonia (N) → Nc1nc([N+](=O)[O-])co1 + hydrogen bromide (Br)
Broken: C-Br in O=[N+]([O-])c1coc(Br)n1 353.8, N-H in ammonia (N) 448.6
Formed: C-N in Nc1nc([N+](=O)[O-])co1 494.2, Br-H in hydrogen bromide (Br) 364.7
ΔH = 802.4 - 858.9 = -56.5 kJ/mol

Cc1c(C(C)C)cccc1C(F)(F)F + chlorine (ClCl) → hydrogen chloride (Cl) + Cc1c(C(F)(F)F)ccc(Cl)c1C(C)C
Broken: H-C in Cc1c(C(C)C)cccc1C(F)(F)F 466.2, Cl-Cl in chlorine (ClCl) 242.0
Formed: H-Cl in hydrogen chloride (Cl) 431.1, C-Cl in Cc1c(C(F)(F)F)ccc(Cl)c1C(C)C 385.4
ΔH = 708.2 - 816.5 = -108.3 kJ/mol

CC(=O)Oc1nccc(Cl)n1 + chloromethane (CCl) → COc1nccc(Cl)n1 + acetyl chloride (CC(=O)Cl)
Broken: O-C in CC(=O)Oc1nccc(Cl)n1 362.7, C-Cl in chloromethane (CCl) 349.7
Formed: O-C in COc1nccc(Cl)n1 338.9, C-Cl in acetyl chloride (CC(=O)Cl) 352.4
ΔH = 712.4 - 691.3 = 21.1 kJ/mol